Effects of one substituent, computed (isolated molecules, 298.15 K, ±0.5 kcal/mol)

Bond dissociation enthalpy

substituent: molecule | product | bond dissociation enthalpy (kcal/mol)
- tert-butyl: CC(C)(C)CC(N)CN | CC(C)(C)C[C](N)CN + [H] | 90.6
- isopropyl: CC(C)CC(N)CN | CC(C)C[C](N)CN + [H] | 90.1
- acetamido: CC(=O)NCC(N)CN | CC(=O)NC[C](N)CN + [H] | 91.4
- ethyl: CCCC(N)CN | CCC[C](N)CN + [H] | 90.5
- mercapto: NCC(N)CS | NC[C](N)CS + [H] | 88.5
- methylsulfonyl: CS(=O)(=O)CC(N)CN | CS(=O)(=O)C[C](N)CN + [H] | 88.5
- chloro: NCC(N)CCl | NC[C](N)CCl + [H] | 87.7
- cyano: N#CCC(N)CN | N#CC[C](N)CN + [H] | 90.9
- H: CC(N)CN | C[C](N)CN + [H] | 90.3
- phenyl: NCC(N)Cc1ccccc1 | NC[C](N)Cc1ccccc1 + [H] | 91.7
- benzyl: NCC(N)CCc1ccccc1 | NC[C](N)CCc1ccccc1 + [H] | 91.0
- acetyl: CC(=O)CC(N)CN | CC(=O)C[C](N)CN + [H] | 91.0

Proton affinity

substituent: molecule | product | proton affinity (kcal/mol)
- tert-butyl: CC(C)(C)c1cc(CO)on1 | CC(C)(C)c1cc(CO)o[nH+]1 | 216.8
- cyclopropyl: OCc1cc(C2CC2)no1 | OCc1cc(C2CC2)[nH+]o1 | 215.0
- methyl: Cc1cc(CO)on1 | Cc1cc(CO)o[nH+]1 | 212.5
- hydroxy: OCc1cc(O)no1 | OCc1cc(O)[nH+]o1 | 206.8
- bromo: OCc1cc(Br)no1 | OCc1cc(Br)[nH+]o1 | 204.9
- formyl: O=Cc1cc(CO)on1 | O=Cc1cc(CO)o[nH+]1 | 200.8
- cyanomethyl: N#CCc1cc(CO)on1 | N#CCc1cc(CO)o[nH+]1 | 204.4
- 2-thienyl: OCc1cc(-c2cccs2)no1 | OCc1cc(-c2cccs2)[nH+]o1 | 215.6
- 4-pyridyl: OCc1cc(-c2ccncc2)no1 | OCc1cc(-c2ccncc2)[nH+]o1 | 209.0
- phenyl: OCc1cc(-c2ccccc2)no1 | OCc1cc(-c2ccccc2)[nH+]o1 | 216.1
- cyano: N#Cc1cc(CO)on1 | N#Cc1cc(CO)o[nH+]1 | 193.4
- benzyl: OCc1cc(Cc2ccccc2)no1 | OCc1cc(Cc2ccccc2)[nH+]o1 | 217.5

- amino: CSc1ccc2ccc(N)cc2n1 | CSc1ccc2ccc(N)cc2[nH+]1 | 235.1
- aminomethyl: CSc1ccc2ccc(CN)cc2n1 | CSc1ccc2ccc(CN)cc2[nH+]1 | 232.4
- nitro: CSc1ccc2ccc([N+](=O)[O-])cc2n1 | CSc1ccc2ccc([N+](=O)[O-])cc2[nH+]1 | 219.3
- cyclopropyl: CSc1ccc2ccc(C3CC3)cc2n1 | CSc1ccc2ccc(C3CC3)cc2[nH+]1 | 231.8
- mercapto: CSc1ccc2ccc(S)cc2n1 | CSc1ccc2ccc(S)cc2[nH+]1 | 228.4
- hydroxymethyl: CSc1ccc2ccc(CO)cc2n1 | CSc1ccc2ccc(CO)cc2[nH+]1 | 231.3
- bromo: CSc1ccc2ccc(Br)cc2n1 | CSc1ccc2ccc(Br)cc2[nH+]1 | 225.2
- H: CSc1ccc2ccccc2n1 | CSc1ccc2ccccc2[nH+]1 | 228.3
- acetamido: CSc1ccc2ccc(NC(C)=O)cc2n1 | CSc1ccc2ccc(NC(C)=O)cc2[nH+]1 | 233.7
- methylsulfonyl: CSc1ccc2ccc(S(C)(=O)=O)cc2n1 | CSc1ccc2ccc(S(C)(=O)=O)cc2[nH+]1 | 222.3
- ethyl: CCc1ccc2ccc(SC)nc2c1 | CCc1ccc2ccc(SC)[nH+]c2c1 | 230.8
- acetyl: CSc1ccc2ccc(C(C)=O)cc2n1 | CSc1ccc2ccc(C(C)=O)cc2[nH+]1 | 226.0